Reaction thermochemistry, computed (isolated molecules, 298.15 K, ±0.04 eV):

| reaction | type | ΔH (eV) | ΔG (eV) |
| --- | --- | --- | --- |
| O=C(CB(O)O)CC(O)c1ccc([N+](=O)[O-])cc1 + methylamine (CN) → CN=C(CB(O)O)CC(O)c1ccc([N+](=O)[O-])cc1 + water (O) | imine formation with methylamine | 0.152 | 0.204 |
| O=C(CB(O)O)CC(O)c1ccc([N+](=O)[O-])cc1 + methanol (CO) → COC(O)(CB(O)O)CC(O)c1ccc([N+](=O)[O-])cc1 | addition of methanol to the carbonyl group | -0.205 | 0.375 |